## Calculated vibrations of OB(O)[C@H]1[C@H]2CCN[C@@H]2O[C@@H]1C(F)F, C7H12BF2NO3 (isolated molecules, harmonic)

Frequencies (harmonic, cm-1): 14, 41, 71, 89, 125, 129, 138, 217, 300, 310, 350, 362, 397, 490, 510, 528, 547, 581, 602, 617, 634, 696, 765, 798, 825, 881, 920, 927, 986, 1006, 1013, 1035, 1039, 1063, 1071, 1102, 1118, 1142, 1164, 1184, 1186, 1196, 1211, 1245, 1248, 1300, 1305, 1328, 1330, 1348, 1379, 1385, 1404, 1429, 1435, 1438, 1456, 1476, 1504, 1531, 2960, 3029, 3048, 3049, 3053, 3057, 3091, 3101, 3120, 3569, 3848, 3896
Zero-point energy: 548.7 kJ/mol
Entropy at 298.15 K (vibrations below 60 cm^-1 counted as 60): 477.7 J/(mol K)
Rotational constants (GHz): 0.834, 0.570, 0.396